Calculated tautomers (isolated molecules, 298.15 K, ±1.7 kJ/mol):

| tautomer A | tautomer B | ΔH (A to B) (kJ/mol) | ΔG (A to B) (kJ/mol) | B at equilibrium (%) |
| --- | --- | --- | --- | --- |
| NN1CCC(=C(O)O)C1 | NN1CCC(C(=O)O)C1 | -103.0 | -97.3 | >99 |